# Geometry (computed, isolated molecules, Å, at the energy minimum)

22
C6H12NO2P
O -0.099 -1.734 2.631
H 1.164 -2.947 1.513
C 0.850 -1.903 1.574
N 1.621 1.589 0.943
P -0.982 0.393 -1.433
H 0.355 -1.799 3.471
H -2.273 2.166 -0.418
C 0.593 0.655 -2.339
H 1.265 1.345 -1.828
C 0.184 -1.492 0.277
C 0.754 0.869 0.676
H -1.253 -0.380 1.936
C -1.439 2.138 -1.115
O -1.447 0.118 1.130
H -0.606 2.715 -0.711
H -1.759 2.582 -2.057
H 1.730 -1.283 1.757
H 0.906 -1.624 -0.531
C -0.331 -0.048 0.277
H 0.341 1.068 -3.316
H 1.102 -0.293 -2.508
H -0.674 -2.134 0.072

Structure: CP(C)[C@](O)(C#N)CCO